# Electron affinities of radicals (calculated, gas phase, 298.15 K, from a machine-learned potential, ±0.4 kcal/mol)

| radical | anion | electron affinity (kcal/mol) |
| --- | --- | --- |
| N#C[CH]CC(=O)S | N#C[CH-]CC(=O)S | 47.8 |
| N#CC[CH]C(=O)S | N#CC[CH-]C(=O)S | 62.0 |
| N#CCCC(=O)[S] | N#CCCC(=O)[S-] | 77.6 |